**Proton affinities of CCc1cc(N(C(C)NC)S(=O)(=O)c2nnsn2)c(CCO)[nH]1 (computed, isolated molecules, 298.15 K, ±0.8 kcal/mol)**

ion formed,atom,proton affinity (kcal/mol)
CCc1cc(N(C(C)[NH2+]C)S(=O)(=O)c2nnsn2)c(CCO)[nH]1,N,235.8
CCc1cc(N(C(C)NC)S(=O)(=O)c2n[nH+]sn2)c(CCO)[nH]1,N,197.3